A distorted molecule: calculated positions (Å), relaxed positions (Å), forces (eV/Å, ±0.009) and work on the way back, half of force times distance (eV); atoms in the order of the SMILES, hydrogens last

COCc1ccnc(Oc2ccccc2)n1:

C1: at (-1.05, 0.72, 4.42); relaxed (-1.05, 0.72, 4.42); force (-0.04, -0.03, 0.01); work (0.00)
O2: at (0.07, 0.76, 3.57); relaxed (0.07, 0.76, 3.57); force (0.01, -0.01, -0.06); work (0.00)
C3: at (-0.29, 0.44, 2.25); relaxed (-0.29, 0.44, 2.25); force (0.12, 0.03, 0.05); work (0.00)
C4: at (0.90, 0.52, 1.35); relaxed (0.90, 0.52, 1.35); force (0.24, 0.43, 2.06); work (0.00)
C5: at (2.16, 0.87, 1.80); relaxed (2.16, 0.87, 1.80); force (-1.23, -0.23, 0.22); work (0.00)
C6: at (3.16, 0.92, 0.83); relaxed (3.16, 0.92, 0.83); force (0.58, -0.11, -1.33); work (0.00)
N7: at (2.95, 0.65, -0.45); relaxed (2.95, 0.65, -0.45); force (-2.11, -0.22, 1.36); work (0.00)
C8: at (1.57, 0.31, -0.65); relaxed (1.70, 0.31, -0.75); force (11.11, 0.75, -9.35); work (1.19)
O9: at (1.51, 0.04, -2.06); relaxed (1.51, 0.04, -2.06); force (-1.03, 0.06, 1.84); work (0.00)
C10: at (0.26, -0.42, -2.45); relaxed (0.26, -0.42, -2.45); force (0.30, 0.07, -0.30); work (0.00)
C11: at (-0.64, 0.48, -3.00); relaxed (-0.64, 0.48, -3.00); force (-0.09, -0.04, 0.00); work (0.00)
C12: at (-1.86, 0.01, -3.47); relaxed (-1.86, 0.01, -3.47); force (-0.02, 0.03, -0.01); work (0.00)
C13: at (-2.17, -1.34, -3.39); relaxed (-2.17, -1.34, -3.39); force (-0.02, -0.01, 0.00); work (0.00)
C14: at (-1.25, -2.23, -2.85); relaxed (-1.25, -2.23, -2.85); force (-0.02, -0.03, 0.00); work (0.00)
C15: at (-0.02, -1.77, -2.38); relaxed (-0.02, -1.77, -2.38); force (-0.08, -0.04, 0.00); work (0.00)
N16: at (0.66, 0.24, 0.07); relaxed (0.66, 0.24, 0.07); force (-7.64, -0.66, 5.56); work (0.00)
H17: at (-1.81, 1.44, 4.10); relaxed (-1.81, 1.44, 4.10); force (0.00, 0.00, 0.01); work (0.00)
H18: at (-0.70, 0.98, 5.42); relaxed (-0.70, 0.98, 5.42); force (0.00, 0.00, 0.01); work (0.00)
H19: at (-1.50, -0.28, 4.45); relaxed (-1.50, -0.28, 4.45); force (0.01, 0.02, 0.00); work (0.00)
H20: at (-1.06, 1.13, 1.87); relaxed (-1.06, 1.13, 1.87); force (-0.02, 0.01, -0.02); work (0.00)
H21: at (-0.71, -0.58, 2.19); relaxed (-0.71, -0.58, 2.19); force (-0.01, -0.02, -0.01); work (0.00)
H22: at (2.35, 1.10, 2.84); relaxed (2.35, 1.10, 2.84); force (-0.07, -0.01, -0.02); work (0.00)
H23: at (4.18, 1.19, 1.10); relaxed (4.18, 1.19, 1.10); force (0.05, 0.02, 0.02); work (0.00)
H24: at (-0.38, 1.53, -3.05); relaxed (-0.38, 1.53, -3.05); force (0.01, 0.00, -0.01); work (0.00)
H25: at (-2.57, 0.71, -3.89); relaxed (-2.57, 0.71, -3.89); force (-0.02, 0.00, 0.00); work (0.00)
H26: at (-3.11, -1.70, -3.76); relaxed (-3.11, -1.70, -3.76); force (0.00, 0.00, 0.00); work (0.00)
H27: at (-1.48, -3.28, -2.80); relaxed (-1.48, -3.28, -2.80); force (-0.01, -0.01, 0.00); work (0.00)
H28: at (0.71, -2.44, -1.96); relaxed (0.71, -2.44, -1.96); force (0.01, 0.00, -0.01); work (0.00)

Sum of the work: 1.19 eV. Energy above the relaxed shape: 1.03 eV